**Calculated heats of reaction (gas phase, 298.15 K, machine-learned potential, ±2 kJ/mol)**

reaction                                                                               type                                                                ΔH (kJ/mol)
CC(=O)NC1(Cl)COC1=O + hydrogen chloride, Cl ⇌ CC(=O)NC1COC1=O + chlorine, ClCl         reverse of the chlorination of a saturated carbon                   116
acetic acid, CC(=O)O + NC1COC1=O ⇌ CC(=O)NC1COC1=O + water, O                          reverse of the hydrolysis of the C(=O)-N bond                       -17
O=C(CCl)NC1COC1=O + hydrogen chloride, Cl ⇌ CC(=O)NC1COC1=O + chlorine, ClCl           reverse of the chlorination of a saturated carbon                   109
ethane, CC + O=CNC1COC1=O ⇌ CC(=O)NC1COC1=O + methane, C                               reverse of the exchange of groups with methane                      -40
CSC(Cl)S(N)(=O)=O + hydrogen chloride, Cl ⇌ CSCS(N)(=O)=O + chlorine, ClCl             reverse of the chlorination of a saturated carbon                   100
NS(=O)(=O)CSCCl + hydrogen chloride, Cl ⇌ CSCS(N)(=O)=O + chlorine, ClCl               reverse of the chlorination of a saturated carbon                   112
CS(=O)CS(N)(=O)=O + water, O ⇌ CSCS(N)(=O)=O + hydrogen peroxide, OO                   reverse of the oxidation of the sulfur atom with hydrogen peroxide  216
COC(=O)C(C)CCCl + hydrogen chloride, Cl ⇌ CCC(C)C(=O)OC + chlorine, ClCl               reverse of the chlorination of a saturated carbon                   123
ethane, CC + COC(=O)C(C)C ⇌ CCC(C)C(=O)OC + methane, C                                 reverse of the exchange of groups with methane                      -12
CCC(C)C(=O)O + methanol, CO ⇌ CCC(C)C(=O)OC + water, O                                 reverse of the hydrolysis of the C(=O)-O bond                       -21
CCC(C)(Cl)C(=O)OC + hydrogen chloride, Cl ⇌ CCC(C)C(=O)OC + chlorine, ClCl             reverse of the chlorination of a saturated carbon                   120
CCC(C)C + methyl formate, COC=O ⇌ CCC(C)C(=O)OC + methane, C                           reverse of the exchange of groups with methane                      -41
CC=NCC(N)=O + chloromethane, CCl ⇌ NC(=O)CN=CCCl + methane, C                          reverse of the exchange of groups with methane                      -6
ammonia, N + O=C(O)CN=CCCl ⇌ NC(=O)CN=CCCl + water, O                                  reverse of the hydrolysis of the C(=O)-N bond                       -18
NC(=O)CN=CCO + hydrogen chloride, Cl ⇌ NC(=O)CN=CCCl + water, O                        reverse of the exchange of chlorine for hydroxyl                    -13
NC(=O)CN=CC(Cl)Cl + hydrogen chloride, Cl ⇌ NC(=O)CN=CCCl + chlorine, ClCl             reverse of the chlorination of a saturated carbon                   108
NC(=O)C(Cl)N=CCCl + hydrogen chloride, Cl ⇌ NC(=O)CN=CCCl + chlorine, ClCl             reverse of the chlorination of a saturated carbon                   109
NC(=O)CNCCCl ⇌ NC(=O)CN=CCCl + hydrogen, [H][H]                                        reverse of the hydrogenation of the C=N bond                        97
acetamide, CC(N)=O + CN=CCCl ⇌ NC(=O)CN=CCCl + methane, C                              reverse of the exchange of groups with methane                      -19
CC(=O)OCSCC=O + hydrogen, [H][H] ⇌ CC(=O)OCSCCO                                        reverse of the loss of hydrogen from the alcohol                    -79
CC(=O)OC(Cl)SCCO + hydrogen chloride, Cl ⇌ CC(=O)OCSCCO + chlorine, ClCl               reverse of the chlorination of a saturated carbon                   114
C=CSCOC(C)=O + water, O ⇌ CC(=O)OCSCCO                                                 reverse of the loss of water                                        -41
CC(=O)OCS(=O)CCO + water, O ⇌ CC(=O)OCSCCO + hydrogen peroxide, OO                     reverse of the oxidation of the sulfur atom with hydrogen peroxide  206
acetic acid, CC(=O)O + OCCSCO ⇌ CC(=O)OCSCCO + water, O                                reverse of the hydrolysis of the C(=O)-O bond                       -5
ethanol, CCO + CSCOC(C)=O ⇌ CC(=O)OCSCCO + methane, C                                  reverse of the exchange of groups with methane                      -21
CC(=O)OCSCC(O)Cl + hydrogen chloride, Cl ⇌ CC(=O)OCSCCO + chlorine, ClCl               reverse of the chlorination of a saturated carbon                   138
C#Cn1nncc1[N+](=O)[O-] + water, O ⇌ C#Cn1ccnn1 + nitric acid, O[N+](=O)[O-]            reverse of the nitration of the aromatic ring with nitric acid      75
C=Cn1ccnn1 ⇌ C#Cn1ccnn1 + hydrogen, [H][H]                                             reverse of the hydrogenation of the C#C bond to C=C                 222
C#Cn1cc([N+](=O)[O-])nn1 + water, O ⇌ C#Cn1ccnn1 + nitric acid, O[N+](=O)[O-]          reverse of the nitration of the aromatic ring with nitric acid      94
C#Cn1cc(Cl)nn1 + hydrogen chloride, Cl ⇌ C#Cn1ccnn1 + chlorine, ClCl                   reverse of the chlorination of the aromatic ring                    105
C#Cn1nncc1Cl + hydrogen chloride, Cl ⇌ C#Cn1ccnn1 + chlorine, ClCl                     reverse of the chlorination of the aromatic ring                    99
Cc1cc(SCCl)n[nH]1 + hydrogen chloride, Cl ⇌ CSc1cc(C)[nH]n1 + chlorine, ClCl           reverse of the chlorination of a saturated carbon                   110
CSc1n[nH]c(C)c1Cl + hydrogen chloride, Cl ⇌ CSc1cc(C)[nH]n1 + chlorine, ClCl           reverse of the chlorination of the aromatic ring                    113
CSc1cc(CCl)[nH]n1 + hydrogen chloride, Cl ⇌ CSc1cc(C)[nH]n1 + chlorine, ClCl           reverse of the chlorination of a saturated carbon                   108
Cc1cc(S(C)=O)n[nH]1 + water, O ⇌ CSc1cc(C)[nH]n1 + hydrogen peroxide, OO               reverse of the oxidation of the sulfur atom with hydrogen peroxide  204
CSc1n[nH]c(C)c1[N+](=O)[O-] + water, O ⇌ CSc1cc(C)[nH]n1 + nitric acid, O[N+](=O)[O-]  reverse of the nitration of the aromatic ring with nitric acid      125
CC(C)(S)C(S)Cl + hydrogen chloride, Cl ⇌ CC(C)(S)CS + chlorine, ClCl                   reverse of the chlorination of a saturated carbon                   111
ethane, CC + CC(S)CS ⇌ CC(C)(S)CS + methane, C                                         reverse of the exchange of groups with methane                      -23
CC(S)(CS)CCl + hydrogen chloride, Cl ⇌ CC(C)(S)CS + chlorine, ClCl                     reverse of the chlorination of a saturated carbon                   121
CC(C)S + CCS ⇌ CC(C)(S)CS + methane, C                                                 reverse of the exchange of groups with methane                      -25